## Computed conformers (gas phase, atoms numbered as in the SMILES, hydrogens last, from a machine-learned potential, ±0.4 kJ/mol)

### C[C@@H]1SCC[C@@H]1C(=O)C[C@H](N)[C@@H]1CC[C@@H]([Si](C)(C)C)CO1

| conformer | shape | relative energy (kJ/mol) |
| --- | --- | --- |
| 1 | C5-C6-C7-O8 -14°; C6-C7-C9-C10 -170°; C7-C9-C10-N11 -169°; C9-C10-N11-H34 55°; C9-C10-C12-C13 -174°; C10 on C12 equatorial; Si16 on C15 equatorial | 0.0 |
| 2 | C5-C6-C7-O8 -14°; C6-C7-C9-C10 -94°; C7-C9-C10-N11 -72°; C9-C10-N11-H34 60°; C9-C10-C12-C13 62°; C10 on C12 equatorial; Si16 on C15 equatorial | 2.4 |
| 3 | C5-C6-C7-O8 -20°; C6-C7-C9-C10 147°; C7-C9-C10-N11 -76°; C9-C10-N11-H34 -67°; C9-C10-C12-C13 -68°; C10 on C12 equatorial; Si16 on C15 equatorial | 2.9 |
| 4 | C5-C6-C7-O8 -17°; C6-C7-C9-C10 155°; C7-C9-C10-N11 -76°; C9-C10-N11-H34 -74°; C9-C10-C12-C13 59°; C10 on C12 equatorial; Si16 on C15 equatorial | 4.8 |
| 5 | C5-C6-C7-O8 -22°; C6-C7-C9-C10 98°; C7-C9-C10-N11 -169°; C9-C10-N11-H34 -75°; C9-C10-C12-C13 -171°; C10 on C12 equatorial; Si16 on C15 equatorial | 6.3 |

### C[C@@H]1SCC[C@@H]1C(=O)C[C@H](N)[C@H]1CC[C@@H]([Si](C)(C)C)CO1

| conformer | shape | relative energy (kJ/mol) |
| --- | --- | --- |
| 1 | C5-C6-C7-O8 -13°; C6-C7-C9-C10 170°; C7-C9-C10-N11 -63°; C9-C10-N11-H34 -177°; C9-C10-C12-C13 -175°; C10 on C12 axial; Si16 on C15 equatorial | 0.0 |
| 2 | C5-C6-C7-O8 -16°; C6-C7-C9-C10 -126°; C7-C9-C10-N11 -166°; C9-C10-N11-H34 -69°; C9-C10-C12-C13 179°; C10 on C12 axial; Si16 on C15 equatorial | 1.0 |
| 3 | C5-C6-C7-O8 -32°; C6-C7-C9-C10 172°; C7-C9-C10-N11 -62°; C9-C10-N11-H34 -62°; C9-C10-C12-C13 -65°; C10 on C12 equatorial; Si16 on C15 axial | 1.1 |
| 4 | C5-C6-C7-O8 133°; C6-C7-C9-C10 -170°; C7-C9-C10-N11 -71°; C9-C10-N11-H34 61°; C9-C10-C12-C13 178°; C10 on C12 equatorial; Si16 on C15 axial; hydrogen bond N11-H···O8 2.27 Å | 3.0 |
| 5 | C5-C6-C7-O8 -14°; C6-C7-C9-C10 -131°; C7-C9-C10-N11 -168°; C9-C10-N11-H34 176°; C9-C10-C12-C13 -173° | 11.0 |

### C[C@@H]1SCC[C@H]1C(=O)C[C@H](N)[C@@H]1CC[C@@H]([Si](C)(C)C)CO1

| conformer | shape | relative energy (kJ/mol) |
| --- | --- | --- |
| 1 | C5-C6-C7-O8 109°; C6-C7-C9-C10 -174°; C7-C9-C10-N11 -70°; C9-C10-N11-H34 -179°; C9-C10-C12-C13 59°; C10 on C12 equatorial; Si16 on C15 equatorial; hydrogen bond N11-H···O8 2.29 Å | 0.0 |
| 2 | C5-C6-C7-O8 145°; C6-C7-C9-C10 -171°; C7-C9-C10-N11 64°; C9-C10-N11-H34 175°; C9-C10-C12-C13 -47°; C10 on C12 equatorial; Si16 on C15 equatorial | 4.5 |
| 3 | C5-C6-C7-O8 -17°; C6-C7-C9-C10 57°; C7-C9-C10-N11 180°; C9-C10-N11-H34 53°; C9-C10-C12-C13 50°; C10 on C12 equatorial; Si16 on C15 equatorial | 5.7 |
| 4 | C5-C6-C7-O8 95°; C6-C7-C9-C10 170°; C7-C9-C10-N11 -66°; C9-C10-N11-H34 -50°; C9-C10-C12-C13 66°; C10 on C12 equatorial; Si16 on C15 equatorial | 6.5 |
| 5 | C5-C6-C7-O8 47°; C6-C7-C9-C10 98°; C7-C9-C10-N11 -62°; C9-C10-N11-H34 -69°; C9-C10-C12-C13 59°; C10 on C12 equatorial; Si16 on C15 equatorial | 8.6 |

### NC(=O)[C@@H]1CC[C@@H]1c1ccncc1

| conformer | shape | relative energy (kJ/mol) |
| --- | --- | --- |
| 1 | H14-N1-C2-O3 12°; N1-C2-C4-C5 -166°; C6-C7-C8-C9 147° | 0.0 |
| 2 | H14-N1-C2-O3 162°; N1-C2-C4-C5 174°; C6-C7-C8-C9 135° | 6.6 |
| 3 | H14-N1-C2-O3 -172°; N1-C2-C4-C5 0°; C6-C7-C8-C9 176° | 8.9 |
| 4 | H14-N1-C2-O3 -171°; N1-C2-C4-C5 28°; C6-C7-C8-C9 25° | 12.1 |

### CCCC(C)(C)c1cn[nH]c1

| conformer | shape | relative energy (kJ/mol) |
| --- | --- | --- |
| 1 | C1-C2-C3-C4 -176°; C2-C3-C4-C5 -61°; C3-C4-C7-C8 57° | 0.0 |
| 2 | C1-C2-C3-C4 176°; C2-C3-C4-C5 179°; C3-C4-C7-C8 124° | 2.2 |
| 3 | C1-C2-C3-C4 180°; C2-C3-C4-C5 60°; C3-C4-C7-C8 -180° | 5.0 |
| 4 | C1-C2-C3-C4 179°; C2-C3-C4-C5 60°; C3-C4-C7-C8 0° | 7.4 |
| 5 | C1-C2-C3-C4 -65°; C2-C3-C4-C5 -168°; C3-C4-C7-C8 52° | 8.1 |

### CC(C)CNS(=O)(=O)c1cccc(CO)c1

| conformer | shape | relative energy (kJ/mol) |
| --- | --- | --- |
| 1 | C1-C2-C4-N5 -174°; C2-C4-N5-S6 -161°; C4-N5-S6-O7 51°; N5-S6-C9-C10 -94°; C12-C13-C14-O15 144° | 0.0 |
| 2 | C1-C2-C4-N5 -62°; C2-C4-N5-S6 145°; C4-N5-S6-O7 32°; N5-S6-C9-C10 104°; C12-C13-C14-O15 46° | 0.3 |
| 3 | C1-C2-C4-N5 -175°; C2-C4-N5-S6 -157°; C4-N5-S6-O7 -166°; N5-S6-C9-C10 -116°; C12-C13-C14-O15 -154° | 0.8 |
| 4 | C1-C2-C4-N5 64°; C2-C4-N5-S6 -151°; C4-N5-S6-O7 -30°; N5-S6-C9-C10 75°; C12-C13-C14-O15 -46° | 1.5 |
| 5 | C1-C2-C4-N5 -63°; C2-C4-N5-S6 140°; C4-N5-S6-O7 163°; N5-S6-C9-C10 108°; C12-C13-C14-O15 161° | 1.8 |